**Bond dissociation enthalpy by substituent (computed, gas phase, 298.15 K, from a machine-learned potential, ±2 kJ/mol)**

substituent: molecule; product; bond dissociation enthalpy (kJ/mol)
- acetoxy: CC(=O)Oc1cccc(NCS(C)(=O)=O)c1; CC(=O)Oc1cc[c]c(NCS(C)(=O)=O)c1 + [H]; 467.8
- carboxy: CS(=O)(=O)CNc1cccc(C(=O)O)c1; CS(=O)(=O)CNc1[c]ccc(C(=O)O)c1 + [H]; 471.5
- bromo: CS(=O)(=O)CNc1cccc(Br)c1; CS(=O)(=O)CNc1[c]ccc(Br)c1 + [H]; 472.2
- mercapto: CS(=O)(=O)CNc1cccc(S)c1; CS(=O)(=O)CNc1[c]ccc(S)c1 + [H]; 472.3
- acetamido: CC(=O)Nc1cccc(NCS(C)(=O)=O)c1; CC(=O)Nc1cc[c]c(NCS(C)(=O)=O)c1 + [H]; 472.5

- aminomethyl: C#Cc1ccc2cccc(CN)c2c1; C#Cc1c[c]c2cccc(CN)c2c1 + [H]; 473.4
- vinyl: C#Cc1ccc2cccc(C=C)c2c1; C#Cc1c[c]c2cccc(C=C)c2c1 + [H]; 473.7
- methoxycarbonyl: C#Cc1ccc2cccc(C(=O)OC)c2c1; C#Cc1c[c]c2cccc(C(=O)OC)c2c1 + [H]; 473.9
- methoxy: C#Cc1ccc2cccc(OC)c2c1; C#Cc1c[c]c2cccc(OC)c2c1 + [H]; 474.0
- bromo: C#Cc1ccc2cccc(Br)c2c1; C#Cc1c[c]c2cccc(Br)c2c1 + [H]; 474.3

- tert-butyl: CC(C)NC(=O)NC(C)(C)C; CC(C)[N]C(=O)NC(C)(C)C + [H]; 422.5
- cyanomethyl: CC(C)NC(=O)NCC#N; CC(C)[N]C(=O)NCC#N + [H]; 432.0
- cyclopropyl: CC(C)NC(=O)NC1CC1; CC(C)[N]C(=O)NC1CC1 + [H]; 433.2
- methylsulfinyl: CC(C)NC(=O)NS(C)=O; CC(C)[N]C(=O)NS(C)=O + [H]; 441.1
- dihydroxyboryl: CC(C)NC(=O)NB(O)O; CC(C)[N]C(=O)NB(O)O + [H]; 445.4